## Enthalpies of isomers (calculated, gas phase, 298.15 K, from a machine-learned potential, ±0.4 kcal/mol)

### C20H35ClOS2

{"isomer": "C=C[C@H]1C[C@@H](S[C@H]2C[C@](C)(OCC)C[C@@H]2Cl)C[C@](S)(C(C)(C)C)C1", "enthalpy_above_the_lowest_of_these_kcal_per_mol": 6.8}
{"isomer": "C=C[C@H]1C[C@H](S[C@H]2C[C@@](C)(OCC)C[C@H]2Cl)C[C@](S)(C(C)(C)C)C1", "enthalpy_above_the_lowest_of_these_kcal_per_mol": 5.0}
{"isomer": "C=C[C@H]1C[C@H](S[C@@H]2C[C@@](C)(OCC)C[C@H]2Cl)C[C@@](S)(C(C)(C)C)C1", "enthalpy_above_the_lowest_of_these_kcal_per_mol": 3.0}
{"isomer": "C=C[C@H]1C[C@@H](S[C@H]2C[C@](C)(OCC)C[C@H]2Cl)C[C@@](S)(C(C)(C)C)C1", "enthalpy_above_the_lowest_of_these_kcal_per_mol": 0.0}

### C7H7N3O

{"isomer": "C#Cc1cc(NC(C)=O)[nH]n1", "enthalpy_above_the_lowest_of_these_kcal_per_mol": 29.8}
{"isomer": "CNc1ccc2nnoc2c1", "enthalpy_above_the_lowest_of_these_kcal_per_mol": 28.8}
{"isomer": "C#CCc1cc(C(N)=O)[nH]n1", "enthalpy_above_the_lowest_of_these_kcal_per_mol": 26.1}
{"isomer": "COc1ccc2[nH]nnc2c1", "enthalpy_above_the_lowest_of_these_kcal_per_mol": 20.8}
{"isomer": "OCc1n[nH]c2cnccc12", "enthalpy_above_the_lowest_of_these_kcal_per_mol": 7.6}
{"isomer": "N#CCc1ccnc(CO)n1", "enthalpy_above_the_lowest_of_these_kcal_per_mol": 0.0}